Heats of reaction, computed (gas phase, 298.15 K, from a machine-learned potential, ±3 kJ/mol)

| reaction | heat of reaction (kJ/mol) | Gibbs energy of reaction (kJ/mol) |
| --- | --- | --- |
| Fc1cc(C2CC2)[nH]n1 + chlorine, ClCl → Fc1n[nH]c(C2CC2)c1Cl + hydrogen chloride, Cl | -104 | -102 |
| Fc1cc(C2CC2)[nH]n1 + chlorine, ClCl → Fc1cc(C2CC2Cl)[nH]n1 + hydrogen chloride, Cl | -115 | -113 |
| Fc1cc(C2CC2)[nH]n1 + hydrogen, [H][H] → CCCc1cc(F)n[nH]1 | -152 | -119 |
| Fc1cc(C2CC2)[nH]n1 + hydrogen, [H][H] → CC(C)c1cc(F)n[nH]1 | -156 | -122 |
| Fc1cc(C2CC2)[nH]n1 + chlorine, ClCl → Fc1cc(C2(Cl)CC2)[nH]n1 + hydrogen chloride, Cl | -119 | -115 |
| Fc1cc(C2CC2)[nH]n1 + nitric acid, O[N+](=O)[O-] → O=[N+]([O-])c1c(F)n[nH]c1C1CC1 + water, O | -104 | -98 |
| c1nnnc2c1OCC2 + chlorine, ClCl → ClC1Cc2nnncc2O1 + hydrogen chloride, Cl | -126 | -123 |
| c1nnnc2c1OCC2 + nitric acid, O[N+](=O)[O-] → O=[N+]([O-])c1nnnc2c1OCC2 + water, O | -90 | -86 |
| c1nnnc2c1OCC2 + chlorine, ClCl → ClC1COc2cnnnc21 + hydrogen chloride, Cl | -109 | -106 |
| c1nnnc2c1OCC2 + chlorine, ClCl → Clc1nnnc2c1OCC2 + hydrogen chloride, Cl | -118 | -116 |
| CN1CCC(C(=O)O)CC1=O + methane, C → CC1CCN(C)C(=O)C1 + formic acid, O=CO | 33 | 26 |
| CN1CCC(C(=O)O)CC1=O + methylamine, CN → CNC(=O)C1CCN(C)C(=O)C1 + water, O | -29 | -26 |
| CN1CCC(C(=O)O)CC1=O + chlorine, ClCl → CN1CCC(C(=O)O)C(Cl)C1=O + hydrogen chloride, Cl | -106 | -103 |
| CN1CCC(C(=O)O)CC1=O + methanol, CO → COC(=O)C1CCN(C)C(=O)C1 + water, O | -22 | -17 |
| CN1CCC(C(=O)O)CC1=O → CN1CCCCC1=O + carbon dioxide, O=C=O | -25 | -70 |
| CN1CCC(C(=O)O)CC1=O + chlorine, ClCl → O=C(O)C1CCN(CCl)C(=O)C1 + hydrogen chloride, Cl | -127 | -122 |
| COC(=O)CC(=O)OC + chlorine, ClCl → COC(=O)C(Cl)C(=O)OC + hydrogen chloride, Cl | -91 | -89 |
| COC(=O)CC(=O)OC + water, O → methanol, CO + COC(=O)CC(=O)O | 19 | 16 |
| COC(=O)CC(=O)OC + methane, C → CCC(=O)OC + methyl formate, COC=O | 25 | 17 |
| COC(=O)CC(=O)OC + methane, C → 2 methyl acetate, COC(C)=O | -4 | -17 |
| COC(=O)CC(=O)OC + chlorine, ClCl → COC(=O)CC(=O)OCCl + hydrogen chloride, Cl | -116 | -113 |
| CC(=O)NCC=COS(=O)(=O)O + water, O → acetic acid, CC(=O)O + NCC=COS(=O)(=O)O | 28 | 22 |
| CC(=O)NCC=COS(=O)(=O)O + chlorine, ClCl → O=C(CCl)NCC=COS(=O)(=O)O + hydrogen chloride, Cl | -108 | -100 |
| CC(=O)NCC=COS(=O)(=O)O + hydrogen bromide, Br → CC(=O)NCC(Br)COS(=O)(=O)O | -76 | -29 |
| CC(=O)NCC=COS(=O)(=O)O + 1,3-butadiene, C=CC=C → CC(=O)NCC1CC=CCC1OS(=O)(=O)O | -181 | -117 |
| CC(=O)NCC=COS(=O)(=O)O + water, O → CC(=O)NCC=CO + O=S(=O)(O)O | 13 | 6 |
| CC(=O)NCC=COS(=O)(=O)O + chlorine, ClCl → CC(=O)NC(Cl)C=COS(=O)(=O)O + hydrogen chloride, Cl | -115 | -108 |
| CC(=O)NCC=COS(=O)(=O)O + hydrogen, [H][H] → CC(=O)NCCCOS(=O)(=O)O | -116 | -75 |
| CC(=O)NCC=COS(=O)(=O)O + hydrogen bromide, Br → CC(=O)NCCC(Br)OS(=O)(=O)O | -63 | -16 |
| C#Cc1c(C=O)cccc1NC(C)=O + water, O → C#Cc1c(N)cccc1C=O + acetic acid, CC(=O)O | 4 | -1 |
| C#Cc1c(C=O)cccc1NC(C)=O + chlorine, ClCl → C#Cc1c(C=O)cccc1NC(=O)CCl + hydrogen chloride, Cl | -111 | -105 |
| C#Cc1c(C=O)cccc1NC(C)=O + chlorine, ClCl → C#Cc1c(NC(C)=O)ccc(Cl)c1C=O + hydrogen chloride, Cl | -103 | -101 |
| C#Cc1c(C=O)cccc1NC(C)=O + hydrogen cyanide, C#N → C#Cc1c(NC(C)=O)cccc1C(O)C#N | -40 | 7 |
| C#Cc1c(C=O)cccc1NC(C)=O + hydrogen, [H][H] → C#Cc1c(CO)cccc1NC(C)=O | -66 | -30 |
| C#Cc1c(C=O)cccc1NC(C)=O + hydrogen peroxide, OO → C#Cc1c(NC(C)=O)cccc1C(=O)O + water, O | -355 | -348 |
| C#Cc1c(C=O)cccc1NC(C)=O + chlorine, ClCl → C#Cc1c(C=O)cc(Cl)cc1NC(C)=O + hydrogen chloride, Cl | -119 | -117 |
| C#Cc1c(C=O)cccc1NC(C)=O + methylamine, CN → C#Cc1c(C=NC)cccc1NC(C)=O + water, O | -25 | -20 |
| COc1cc(NC(C)=O)on1 + water, O → acetic acid, CC(=O)O + COc1cc(N)on1 | 3 | -2 |
| COc1cc(NC(C)=O)on1 + chlorine, ClCl → COc1noc(NC(C)=O)c1Cl + hydrogen chloride, Cl | -90 | -86 |
| COc1cc(NC(C)=O)on1 + methane, C → ethane, CC + COc1cc(NC=O)on1 | 39 | 39 |
| COc1cc(NC(C)=O)on1 + chlorine, ClCl → COc1cc(NC(=O)CCl)on1 + hydrogen chloride, Cl | -109 | -104 |
| COc1cc(NC(C)=O)on1 + nitric acid, O[N+](=O)[O-] → COc1noc(NC(C)=O)c1[N+](=O)[O-] + water, O | -100 | -90 |
| COc1cc(NC(C)=O)on1 + chlorine, ClCl → CC(=O)Nc1cc(OCCl)no1 + hydrogen chloride, Cl | -118 | -115 |
| CCC(Br)C1CO1 → CCC=C1CO1 + hydrogen bromide, Br | 106 | 59 |
| CCC(Br)C1CO1 + chlorine, ClCl → CCC(Br)C1OC1Cl + hydrogen chloride, Cl | -126 | -123 |
| CCC(Br)C1CO1 + water, O → CCC(Br)C(O)CO | -95 | -48 |
| CCC(Br)C1CO1 + hydrogen chloride, Cl → CCC(Cl)C1CO1 + hydrogen bromide, Br | 9 | 9 |
| CCC(Br)C1CO1 + methane, C → ethane, CC + CC(Br)C1CO1 | 12 | 9 |
| CCC(Br)C1CO1 + ammonia, N → CCC(N)C1CO1 + hydrogen bromide, Br | 20 | 24 |
| CCC(Br)C1CO1 → CC=CC1CO1 + hydrogen bromide, Br | 73 | 27 |
| CCC(Br)C1CO1 + chlorine, ClCl → ClCCC(Br)C1CO1 + hydrogen chloride, Cl | -119 | -116 |
| C(=C(C1CCC1)C1CC1)C1CO1 + hydrogen bromide, Br → BrC(C1CO1)C(C1CCC1)C1CC1 | -74 | -26 |
| C(=C(C1CCC1)C1CC1)C1CO1 + water, O → OC(C1CO1)C(C1CCC1)C1CC1 | -43 | 7 |
| C(=C(C1CCC1)C1CC1)C1CO1 + hydrogen, [H][H] → CC(C)C(=CC1CO1)C1CCC1 | -151 | -117 |
| C(=C(C1CCC1)C1CC1)C1CO1 + hydrogen, [H][H] → CCCCC(=CC1CO1)C1CC1 | -138 | -108 |
| C(=C(C1CCC1)C1CC1)C1CO1 + hydrogen, [H][H] → CCC(C)C(=CC1CO1)C1CC1 | -138 | -106 |
| C(=C(C1CCC1)C1CC1)C1CO1 + methane, C → C(=CC1CO1)C1CC1 + methylcyclobutane, CC1CCC1 | 19 | 9 |
| C(=C(C1CCC1)C1CC1)C1CO1 + hydrogen chloride, Cl → ClC(C1CO1)C(C1CCC1)C1CC1 | -54 | -6 |
| C(=C(C1CCC1)C1CC1)C1CO1 + methane, C → C(=CC1CO1)C1CCC1 + methylcyclopropane, CC1CC1 | 18 | 8 |
| O=CC1CN(O)CCO1 + hydrogen cyanide, C#N → N#CC(O)C1CN(O)CCO1 | -66 | -17 |
| O=CC1CN(O)CCO1 + methanol, CO → COC(O)C1CN(O)CCO1 | -56 | -1 |
| O=CC1CN(O)CCO1 + water, O → OC(O)C1CN(O)CCO1 | -38 | 12 |
| O=CC1CN(O)CCO1 + hydrogen peroxide, OO → O=C(O)C1CN(O)CCO1 + water, O | -367 | -359 |
| O=CC1CN(O)CCO1 + chlorine, ClCl → O=CC1(Cl)CN(O)CCO1 + hydrogen chloride, Cl | -123 | -118 |
| O=CC1CN(O)CCO1 + methane, C → formaldehyde, C=O + CC1CN(O)CCO1 | 29 | 26 |
| O=CC1CN(O)CCO1 + hydroxylamine, NO → ON=CC1CN(O)CCO1 + water, O | -56 | -49 |
| O=CC1CN(O)CCO1 + hydrogen, [H][H] → OCC1CN(O)CCO1 | -87 | -48 |
| CN(C)C1CC(N)OC1=O + chlorine, ClCl → CN(CCl)C1CC(N)OC1=O + hydrogen chloride, Cl | -138 | -137 |
| CN(C)C1CC(N)OC1=O + chlorine, ClCl → CN(C)C1CC(N)(Cl)OC1=O + hydrogen chloride, Cl | -130 | -129 |
| N#CCNNc1nnno1 + water, O → NC(=O)CNNc1nnno1 | -89 | -43 |
| N#CCNNc1nnno1 + methane, C → acetonitrile, CC#N + CNNc1nnno1 | -6 | -11 |
| N#CCNNc1nnno1 + chlorine, ClCl → N#CC(Cl)NNc1nnno1 + hydrogen chloride, Cl | -98 | -95 |
| N#CCNNc1nnno1 + methane, C → hydrogen cyanide, C#N + CCNNc1nnno1 | 20 | 18 |